Calculated enthalpies of homolysis (gas phase, 298.15 K, ±1.9 kJ/mol)

**FCC1C=CNC=C1**

bond: radicals formed, enthalpy of homolysis (kJ/mol)
C-C: [CH2]F + [CH]1C=CNC=C1, 268.3
C-H: FC[C]1C=CNC=C1 + [H], 297.5
N-H: FCC1C=C[N]C=C1 + [H], 344.3
C-H: F[CH]C1C=CNC=C1 + [H], 418.3
C-H: FCC1C=[C]NC=C1 + [H], 467.1
C-H: FCC1[C]=CNC=C1 + [H], 474.4
C-F: [F] + [CH2]C1C=CNC=C1, 476.9

**N#CCC1C=CNC=C1**

C-C: [CH2]C#N + [CH]1C=CNC=C1, 235.9
C-H: N#CC[C]1C=CNC=C1 + [H], 306.2
N-H: N#CCC1C=C[N]C=C1 + [H], 349.3
C-H: N#C[CH]C1C=CNC=C1 + [H], 393.8
C-H: N#CCC1C=[C]NC=C1 + [H], 468.1
C-H: N#CCC1[C]=CNC=C1 + [H], 476.7
C-C: [C]#N + [CH2]C1C=CNC=C1, 514.2

**NCC1C=CNC=C1**

C-C: [CH2]N + [CH]1C=CNC=C1, 234.4
C-H: NC[C]1C=CNC=C1 + [H], 308.0
N-H: NCC1C=C[N]C=C1 + [H], 343.1
C-N: [NH2] + [CH2]C1C=CNC=C1, 368.8
C-H: N[CH]C1C=CNC=C1 + [H], 389.7
N-H: [NH]CC1C=CNC=C1 + [H], 422.5
C-H: NCC1C=[C]NC=C1 + [H], 467.1
C-H: NCC1[C]=CNC=C1 + [H], 472.7